Geometry, calculated (isolated molecules, Å, at the energy minimum):

44
C15H24N2O3
H 3.574 -1.666 -0.940
H 0.760 -2.731 1.004
C -1.992 -1.405 0.892
H 2.239 0.655 1.341
H 1.457 -1.973 2.446
C -0.594 0.622 -0.945
H 0.628 2.678 -4.149
H -1.566 -2.272 0.383
H 2.207 2.986 -3.401
H 1.721 -0.462 -2.148
C 0.387 -0.474 -0.445
H 0.829 2.260 0.823
H -2.751 -1.798 1.572
H -1.274 0.370 1.841
H -0.035 -1.429 -0.783
C 0.472 -0.581 1.095
H -2.540 0.716 -1.862
C 2.540 -1.683 -0.602
N -0.107 1.363 -2.099
C -0.940 -0.665 1.734
C -2.743 -0.541 -0.139
O 1.161 2.807 -0.910
C 1.230 0.595 1.747
H -1.736 -0.847 -2.010
C 1.132 3.088 -3.277
H 1.337 0.372 2.810
C -3.395 0.584 0.547
H 0.906 4.148 -3.193
N -3.911 1.473 1.077
H 2.055 -2.578 -1.019
C -1.927 -0.012 -1.328
H -3.553 -1.147 -0.551
H -0.169 -0.804 3.776
C 1.294 -1.845 1.379
H -1.891 -1.107 3.615
O 0.571 1.839 1.656
C 1.786 -0.445 -1.058
C -0.924 -1.266 3.141
H -0.397 1.081 -3.019
H -0.755 1.356 -0.157
C 0.733 2.414 -1.990
H -0.738 -2.341 3.118
O 2.588 -1.790 0.806
H 2.330 0.457 -0.777

Structure: CC(=O)N[C@H]1C[C@H](C#N)C[C@@H](C)[C@@]2(CO)COCC[C@H]12

19
C6H10N2S
H -2.505 0.419 -1.001
S 0.945 -0.756 -1.892
C -0.543 1.276 -0.629
C 0.151 -0.052 -0.541
N 1.000 -2.818 1.402
C -2.029 1.115 -0.313
H -0.435 1.638 -1.654
N 0.211 -0.763 0.551
H -2.535 2.077 -0.386
H -2.151 0.732 0.699
H 0.887 -2.358 2.291
H 1.817 -3.404 1.382
H 0.033 1.920 1.346
H 1.169 2.407 0.086
C 0.114 2.277 0.320
C 0.909 -1.924 0.341
H 1.951 -2.930 -1.323
H -0.380 3.245 0.248
C 1.392 -2.101 -0.926

Structure: CC(C)c1nc(N)cs1

26
C9H14N2O
C 1.467 -1.495 -0.327
O 1.314 2.520 -2.306
N -0.497 2.539 -0.977
H -2.809 -0.385 0.675
C 0.976 0.577 -1.054
H -2.058 -1.315 -0.628
H 0.252 -1.872 2.164
C -0.644 -0.462 0.767
H 2.584 0.694 -2.353
H -2.044 0.427 -0.694
H 0.337 0.545 2.407
H -1.189 2.025 -0.471
C 0.605 1.937 -1.492
H -0.486 1.661 1.341
H 1.447 -2.435 0.193
C -0.648 -1.771 1.560
H -0.760 3.407 -1.407
N 2.104 0.117 -1.682
H -1.425 0.657 2.450
C 2.414 -1.125 -1.258
C 0.542 -0.428 -0.179
H -0.724 -2.637 0.901
H -1.509 -1.783 2.230
C -0.554 0.675 1.793
C -1.964 -0.419 -0.014
H 3.268 -1.654 -1.639

Structure: CC(C)(C)c1cc[nH]c1C(N)=O

53
C18H29N3O3
C 3.286 -0.811 0.231
H -3.428 -1.612 0.495
H -0.566 -2.569 -0.007
C 2.429 1.571 -0.046
H 3.944 1.633 1.515
C -0.546 -2.154 2.682
C -0.274 -0.741 2.166
N 3.355 -2.106 -0.091
H -3.511 2.524 -1.901
C -1.570 -2.965 1.883
H -2.575 -2.765 2.264
H -0.877 -2.104 3.721
C -1.947 -0.139 0.293
H 1.386 1.889 -0.118
N 0.935 0.153 -3.699
C -1.582 -2.703 0.376
H 2.622 -3.529 -1.384
H -1.979 -3.584 -0.130
C 2.474 0.108 -0.425
H -3.562 3.912 -0.799
H -1.386 -4.023 2.070
C -0.695 0.086 -1.812
H 4.316 2.118 -0.945
O -2.969 0.732 -0.078
H -1.270 1.130 1.853
H -2.686 -1.549 -1.089
C 1.712 -0.418 -1.473
H 3.174 3.459 -0.807
H 3.908 -0.502 1.061
H 0.406 -2.688 2.690
C 0.731 0.396 -2.289
C 3.264 2.395 -1.028
H -1.696 2.360 -0.210
H 2.326 1.230 2.102
C -2.471 -1.529 -0.024
H 0.247 -0.191 2.953
H -2.894 2.441 1.090
H 0.419 -0.783 1.326
C -2.730 2.129 0.056
H -2.360 -0.140 2.379
C -1.500 0.071 1.740
H 2.719 2.886 1.630
O -0.733 0.149 -0.470
H -4.717 2.585 -0.614
C 2.584 -2.484 -1.104
H 2.960 2.229 -2.061
N 1.763 -1.708 -1.808
H 0.992 -0.851 -3.835
C -3.690 2.833 -0.873
O -1.614 -0.130 -2.551
H 0.881 1.457 -2.086
C 2.881 1.837 1.386
H 0.115 0.464 -4.206

Structure: CCOC1(OC(=O)[C@H](N)c2ncncc2C(C)C)CCCCCC1